Dissociation curves, computed (isolated molecules, molecules kept rigid in the shapes that they have in contact, zero with the same shapes far apart, from a machine-learned potential, ±0.4 kJ/mol)

OCCN1CC1 and CNC(C)=O, N···H:

distance (Å)	energy (kJ/mol)
1.61	-15.3
1.81	-33.7
2.01	-37.9
2.21	-35.5
2.41	-30.7
2.71	-22.7
3.01	-16.0
3.51	-8.6
4.01	-4.6
5.01	-1.7
6.01	-0.8
8.01	-0.4

NC(N)=[NH2+] and CCl, H···Cl:

distance (Å)	energy (kJ/mol)
2.03	-34.5
2.23	-45.5
2.43	-48.0
2.63	-46.4
2.83	-42.9
3.13	-36.5
3.43	-30.4
3.93	-22.2
4.43	-16.6
5.43	-10.1
6.43	-6.6
8.43	-3.6

FCP and CS, P···S:

distance (Å)	energy (kJ/mol)
3.79	-8.6
3.99	-12.9
4.19	-13.9
4.39	-13.3
4.59	-11.9
4.89	-9.4
5.19	-7.2
5.69	-4.5
6.19	-2.8
7.19	-1.3
8.19	-0.6
10.19	-0.2

[OH3+] and c1ccc2[nH]ccc2c1, H···C:

distance (Å)	energy (kJ/mol)
1.46	-106.3
1.66	-145.8
1.86	-155.3
2.06	-149.4
2.26	-136.8
2.56	-114.1
2.86	-93.0
3.36	-66.1
3.86	-48.0
4.86	-27.3
5.86	-16.3
7.86	-7.1

c1cc[nH+]cc1 and NN, H···N:

distance (Å)	energy (kJ/mol)
1.32	-56.2
1.52	-95.0
1.72	-103.5
1.92	-98.7
2.12	-89.0
2.42	-73.0
2.72	-59.1
3.22	-42.3
3.72	-31.6
4.72	-19.6
5.72	-13.3
7.72	-7.4

CC(=O)CO[SiH3] and C=C, Si···C:

distance (Å)	energy (kJ/mol)
3.73	-7.4
3.93	-10.6
4.13	-11.3
4.33	-10.8
4.53	-9.8
4.83	-7.9
5.13	-6.1
5.63	-3.8
6.13	-2.3
7.13	-0.7
8.13	-0.2
10.13	0.0